Relaxed molecules, calculated positions (Å). Atoms in the order of the SMILES, hydrogens last

Positions:
C1 0.43 -2.06 -0.79
C2 -0.07 -1.37 -2.05
C3 -1.14 -0.32 -1.78
N4 -0.71 0.77 -0.92
C5 0.35 1.61 -1.42
C6 -0.87 0.65 0.43
C7 -0.21 1.35 1.39
S8 -0.72 1.23 3.06
C9 0.70 0.39 3.78
H10 1.17 -2.82 -1.03
H11 -0.39 -2.54 -0.26
H12 0.89 -1.34 -0.11
H13 0.76 -0.91 -2.58
H14 -0.50 -2.11 -2.74
H15 -1.48 0.11 -2.72
H16 -2.00 -0.79 -1.30
H17 1.35 1.22 -1.16
H18 0.27 1.68 -2.50
H19 0.26 2.61 -0.99
H20 -1.65 -0.04 0.73
H21 0.58 2.05 1.15
H22 0.52 0.30 4.85
H23 0.82 -0.61 3.35
H24 1.61 0.97 3.62

Bonds of each atom but hydrogen, with their lengths:
C1: C2 1.52, H10 1.09, H11 1.09, H12 1.09
C2: C1 1.52, C3 1.52, H13 1.09, H14 1.10
C3: C2 1.52, N4 1.45, H15 1.09, H16 1.09
N4: C3 1.45, C5 1.44, C6 1.36
C5: N4 1.44, H17 1.10, H18 1.09, H19 1.09
C6: N4 1.36, C7 1.36, H20 1.08
C7: C6 1.36, S8 1.75, H21 1.08
S8: C7 1.75, C9 1.80
C9: S8 1.80, H22 1.09, H23 1.10, H24 1.09

Double bond: C6=C7

SMILES: CCCN(C)/C=C/SC

Positions:
O1 2.65 0.14 -2.41
C2 1.54 0.61 -2.55
O3 1.33 1.72 -3.28
C4 0.27 0.07 -1.96
C5 0.46 -1.23 -1.20
C6 0.91 -1.03 0.25
O7 2.08 -0.24 0.34
C8 -0.18 -0.38 1.08
C9 -1.32 -1.12 1.40
C10 -2.36 -0.54 2.12
C11 -2.27 0.78 2.53
C12 -1.13 1.52 2.23
C13 -0.09 0.94 1.50
H14 2.19 2.00 -3.62
H15 -0.16 0.85 -1.33
H16 -0.42 -0.06 -2.80
H17 1.20 -1.85 -1.71
H18 -0.48 -1.78 -1.18
H19 1.10 -2.02 0.68
H20 2.60 -0.37 -0.46
H21 -1.39 -2.16 1.09
H22 -3.23 -1.13 2.36
H23 -3.07 1.23 3.09
H24 -1.05 2.55 2.55
H25 0.81 1.50 1.27

Bonds of each atom but hydrogen, with their lengths:
O1: C2 1.21
C2: O1 1.21, O3 1.35, C4 1.50
O3: C2 1.35, H14 0.97
C4: C2 1.50, C5 1.52, H15 1.09, H16 1.09
C5: C4 1.52, C6 1.53, H17 1.09, H18 1.09
C6: C5 1.53, O7 1.41, C8 1.52, H19 1.10
O7: C6 1.41, H20 0.96
C8: C6 1.52, C9 1.40, C13 1.39
C9: C8 1.40, C10 1.39, H21 1.09
C10: C9 1.39, C11 1.39, H22 1.08
C11: C10 1.39, C12 1.39, H23 1.08
C12: C11 1.39, C13 1.40, H24 1.08
C13: C8 1.39, C12 1.40, H25 1.08

Double bond: O1=C2
Aromatic bonds: C8:C9, C8:C13, C9:C10, C10:C11, C11:C12, C12:C13

SMILES: O=C(O)CC[C@@H](O)c1ccccc1

Positions:
O1 -2.65 -1.19 -1.38
C2 -1.84 -1.41 -0.52
C3 -0.67 -0.55 -0.16
N4 0.05 -1.07 0.84
C5 1.12 -0.41 1.27
C6 1.54 0.79 0.72
C7 0.80 1.34 -0.32
C8 -0.33 0.66 -0.77
Br9 -1.31 1.44 -2.17
H10 -1.88 -2.31 0.11
H11 1.67 -0.87 2.08
H12 2.42 1.29 1.09
H13 1.08 2.28 -0.78

Bonds of each atom but hydrogen, with their lengths:
O1: C2 1.20
C2: O1 1.20, C3 1.50, H10 1.10
C3: C2 1.50, N4 1.34, C8 1.40
N4: C3 1.34, C5 1.33
C5: N4 1.33, C6 1.39, H11 1.08
C6: C5 1.39, C7 1.39, H12 1.08
C7: C6 1.39, C8 1.39, H13 1.08
C8: C3 1.40, C7 1.39, Br9 1.88
Br9: C8 1.88

Double bond: O1=C2
Aromatic bonds: C3:N4, C3:C8, N4:C5, C5:C6, C6:C7, C7:C8

SMILES: O=Cc1ncccc1Br

Positions:
C1 1.21 -1.16 1.49
O2 0.85 -0.13 0.58
C3 -0.51 -0.06 0.24
C4 -1.41 -0.03 1.48
Cl5 -1.01 1.33 2.55
C6 -0.72 1.19 -0.64
C7 0.51 2.05 -0.88
O8 1.50 1.38 -1.65
O9 -0.94 -1.24 -0.39
C10 -0.16 -1.64 -1.51
H11 2.29 -1.27 1.42
H12 0.73 -2.10 1.23
H13 0.95 -0.87 2.51
H14 -1.31 -0.94 2.05
H15 -2.44 0.08 1.16
H16 -1.12 0.86 -1.60
H17 -1.48 1.81 -0.17
H18 0.92 2.40 0.07
H19 0.22 2.92 -1.47
H20 1.83 0.68 -1.08
H21 0.00 -0.81 -2.20
H22 -0.72 -2.42 -2.01
H23 0.81 -2.02 -1.19

Bonds of each atom but hydrogen, with their lengths:
C1: O2 1.42, H11 1.09, H12 1.09, H13 1.09
O2: C1 1.42, C3 1.40
C3: O2 1.40, C4 1.53, C6 1.54, O9 1.41
C4: C3 1.53, Cl5 1.78, H14 1.08, H15 1.08
Cl5: C4 1.78
C6: C3 1.54, C7 1.52, H16 1.09, H17 1.09
C7: C6 1.52, O8 1.42, H18 1.09, H19 1.09
O8: C7 1.42, H20 0.96
O9: C3 1.41, C10 1.42
C10: O9 1.42, H21 1.09, H22 1.08, H23 1.09

SMILES: COC(CCl)(CCO)OC